Calculated proton affinities (isolated molecules, 298.15 K, machine-learned potential, ±0.5 kcal/mol):

**COCC=CC(=O)OCC(=O)OC**

| ion formed | atom | proton affinity (kcal/mol) |
| --- | --- | --- |
| COC(=O)COC(=O)C=CC[OH+]C | O | 213.8 |
| COCC=CC(=[OH+])OCC(=O)OC | O | 211.2 |

**COCC=CC(=O)OCOC**

| ion formed | atom | proton affinity (kcal/mol) |
| --- | --- | --- |
| COCC=CC(=[OH+])OCOC | O | 212.5 |